**Reaction enthalpies from bond strengths, computed (gas phase, 298.15 K, bond dissociation enthalpies in kJ/mol, ±1.9 kJ/mol)**

CN(C)C=C=CS + O -> CN(C)C=C=CO + S
Broken: C-S in CN(C)C=C=CS 253.5, O-H in O 496.4
Formed: C-O in CN(C)C=C=CO 343.6, S-H in S 380.5
ΔH = 749.9 - 724.1 = 25.8 kJ/mol

C=C(C)C(O)C=CC=O + Cl -> C=C(C)C(O)Cl + C=CC=O
Broken: C-C in C=C(C)C(O)C=CC=O 357.1, Cl-H in Cl 431.1
Formed: C-Cl in C=C(C)C(O)Cl 292.5, C-H in C=CC=O 468.3
ΔH = 788.2 - 760.8 = 27.4 kJ/mol

COC1CCC1C + S -> CS + CC1CCC1O
Broken: C-O in COC1CCC1C 340.4, S-H in S 380.5
Formed: C-S in CS 311.1, O-H in CC1CCC1O 430.5
ΔH = 720.9 - 741.6 = -20.7 kJ/mol

c1ncc2ccoc2n1 + CCl -> C + Clc1ncnc2occc12
Broken: H-C in c1ncc2ccoc2n1 447.9, C-Cl in CCl 349.7
Formed: H-C in C 438.0, C-Cl in Clc1ncnc2occc12 389.0
ΔH = 797.6 - 827.0 = -29.4 kJ/mol

CC(C)(S)CBr + O -> CC(C)(O)S + CBr
Broken: C-C in CC(C)(S)CBr 351.6, O-H in O 496.4
Formed: C-O in CC(C)(O)S 387.0, C-H in CBr 420.9
ΔH = 848.0 - 807.9 = 40.1 kJ/mol